Effects of one substituent (calculated, gas phase, 298.15 K, machine-learned potential, ±2 kJ/mol)

**Deprotonation enthalpy**

substituent,molecule,product,deprotonation enthalpy (kJ/mol)
acetyl,COOC(=O)CC(C)=O,COOC(=O)[CH-]C(C)=O,1413.6
carbamoyl,COOC(=O)CC(N)=O,COOC(=O)[CH-]C(N)=O,1422.6
methoxycarbonyl,COOC(=O)CC(=O)OC,COOC(=O)[CH-]C(=O)OC,1434.9
4-chlorophenyl,COOC(=O)Cc1ccc(Cl)cc1,COOC(=O)[CH-]c1ccc(Cl)cc1,1436.5
2-furyl,COOC(=O)Cc1ccco1,COOC(=O)[CH-]c1ccco1,1451.3
trifluoromethoxy,COOC(=O)COC(F)(F)F,COOC(=O)[CH-]OC(F)(F)F,1470.8
isopropenyl,C=C(C)CC(=O)OOC,C=C(C)[CH-]C(=O)OOC,1475.1
propargyl,C#CCCC(=O)OOC,C#CC[CH-]C(=O)OOC,1508.8
carboxymethyl,COOC(=O)CCC(=O)O,COOC(=O)[CH-]CC(=O)O,1514.0
dimethylamino,COOC(=O)CN(C)C,COOC(=O)[CH-]N(C)C,1521.0
aminomethyl,COOC(=O)CCN,COOC(=O)[CH-]CN,1524.6
H,COOC(C)=O,[CH2-]C(=O)OOC,1532.0

substituent,molecule,product,deprotonation enthalpy (kJ/mol)
methylsulfonyl,CN(C)CNC(=O)CS(C)(=O)=O,CN(C)C[N-]C(=O)CS(C)(=O)=O,1439.9
hydroperoxy,CN(C)CNC(=O)COO,CN(C)C[N-]C(=O)COO,1441.3
carbamoyl,CN(C)CNC(=O)CC(N)=O,CN(C)C[N-]C(=O)CC(N)=O,1444.3
trifluoromethyl,CN(C)CNC(=O)CC(F)(F)F,CN(C)C[N-]C(=O)CC(F)(F)F,1458.8
formyl,CN(C)CNC(=O)CC=O,CN(C)C[N-]C(=O)CC=O,1462.0
benzyl,CN(C)CNC(=O)CCc1ccccc1,CN(C)C[N-]C(=O)CCc1ccccc1,1483.8
fluoro,CN(C)CNC(=O)CF,CN(C)C[N-]C(=O)CF,1484.5
ethynyl,C#CCC(=O)NCN(C)C,C#CCC(=O)[N-]CN(C)C,1486.5
amino,CN(C)CNC(=O)CN,CN(C)C[N-]C(=O)CN,1491.7
isopropyl,CC(C)CC(=O)NCN(C)C,CC(C)CC(=O)[N-]CN(C)C,1493.0
4-aminophenyl,CN(C)CNC(=O)Cc1ccc(N)cc1,CN(C)C[N-]C(=O)Cc1ccc(N)cc1,1495.3
methyl,CCC(=O)NCN(C)C,CCC(=O)[N-]CN(C)C,1496.0

**Proton affinity**

substituent,molecule,product,proton affinity (kJ/mol)
formyl,O=CCOC(=O)CO[N+](=O)[O-],O=CCOC(=[OH+])CO[N+](=O)[O-],790.3
H,COC(=O)CO[N+](=O)[O-],COC(=[OH+])CO[N+](=O)[O-],790.8
ethynyl,C#CCOC(=O)CO[N+](=O)[O-],C#CCOC(=[OH+])CO[N+](=O)[O-],791.3
methoxycarbonyl,COC(=O)COC(=O)CO[N+](=O)[O-],COC(=O)COC(=[OH+])CO[N+](=O)[O-],801.0
vinyl,C=CCOC(=O)CO[N+](=O)[O-],C=CCOC(=[OH+])CO[N+](=O)[O-],805.2
isopropyl,CC(C)COC(=O)CO[N+](=O)[O-],CC(C)COC(=[OH+])CO[N+](=O)[O-],810.1
benzyl,O=C(CO[N+](=O)[O-])OCCc1ccccc1,O=[N+]([O-])OCC(=[OH+])OCCc1ccccc1,818.6
acetoxy,CC(=O)OCOC(=O)CO[N+](=O)[O-],CC(=O)OCOC(=[OH+])CO[N+](=O)[O-],826.4